# Tautomeric equilibria, computed (gas phase, 298.15 K, machine-learned potential, ±0.5 kcal/mol)

tautomer A	tautomer B	ΔH (A to B) (kcal/mol)	ΔG (A to B) (kcal/mol)
CC(=O)NCC=NCC(F)(F)F	CC(O)=NCC=NCC(F)(F)F	13.5	14.8
CC(=O)NCC=NCC(F)(F)F	C=C(O)NCC=NCC(F)(F)F	25.2	26.1
CC(=O)NCC=NCC(N)=O	C=C(O)NCC=NCC(=N)O	37.9	39.3
CC(=O)NCC=NCC(N)=O	CC(O)=NCC=NC=C(N)O	30.4	32.0
CC(=O)NCC=NCC(N)=O	C=C(O)NCC=NCC(N)=O	24.8	25.6
CC(=O)NCC=NCC(N)=O	C=C(O)NCC=NC=C(N)O	41.1	42.6
CC(=O)NCC=NCC1CC1	CC(O)=NCC=NCC1CC1	12.5	14.0
CC(=O)NCC=NCC1CC1	C=C(O)NCC=NCC1CC1	26.4	27.9
CC(=O)NCC=NCCN	CC(O)=NCC=NCCN	12.3	13.8
CC(=O)NCC=NCCN	C=C(O)NCC=NCCN	25.0	25.8